Calculated positions (Å) and forces (eV/Å, ±0.009), distorted molecules. Atoms in the order of the SMILES, hydrogens last

O=C(CC1CC1)O/N=C\CO

Energy above the relaxed shape: 0.977 eV

22
positions, forces
O -1.193 0.516 -0.434 -0.874 -0.123 0.114
C -0.075 0.187 -0.174 0.872 1.567 -0.508
C 0.510 -1.160 -0.319 0.205 0.160 2.099
C 0.589 -1.775 1.068 -0.387 -0.641 0.361
C -0.660 -2.416 1.641 0.181 0.603 1.348
C 0.477 -3.283 1.184 0.568 0.632 1.190
O 0.892 1.120 0.203 -0.382 -1.292 0.632
N 0.333 2.340 0.768 -0.769 1.769 -5.223
C 0.007 3.125 -0.320 0.205 0.102 5.065
C 0.026 2.937 -1.809 -4.052 -0.966 2.614
O -1.394 2.784 -2.211 1.094 -0.097 0.518
H -0.057 -1.765 -0.968 -0.727 -0.539 -0.787
H 1.510 -1.074 -0.623 1.310 0.170 -0.901
H 1.282 -1.291 1.755 -0.286 -0.028 -0.189
H -0.847 -2.300 2.739 0.296 -0.233 -1.234
H -1.556 -2.337 1.052 -0.123 -0.122 -0.222
H 1.095 -3.730 1.985 -0.502 0.087 -0.810
H 0.380 -3.801 0.262 -0.048 -0.578 -0.414
H -0.399 4.077 0.121 0.327 -0.832 -0.855
H 0.525 2.068 -1.979 1.631 -2.269 -1.090
H 0.409 3.763 -2.272 0.855 1.969 -1.308
H -1.757 2.032 -1.690 0.605 0.658 -0.400

CC(=O)NCCCC(C)(C)C

Energy above the relaxed shape: 5.334 eV

30
positions, forces
C -2.172 2.430 3.609 -4.128 -9.286 -4.803
C -1.086 1.796 2.745 3.014 -0.802 1.635
O -0.133 2.474 2.381 -0.804 0.668 -0.732
N -0.833 0.390 2.709 -9.497 1.010 3.543
C 0.019 -0.164 1.820 4.708 -3.797 2.329
C -0.195 -0.106 0.389 -1.738 -2.073 -1.154
C 1.050 -0.869 -0.436 -5.133 -1.867 8.076
C 0.762 -0.869 -1.753 2.416 -0.004 -9.945
C 2.020 -1.562 -2.413 0.667 1.727 -3.290
C -0.444 -1.619 -2.322 -1.567 3.695 -1.670
C 0.826 0.576 -2.400 -1.064 -0.059 -0.529
H -2.892 1.573 4.092 1.862 1.981 -0.919
H -2.827 2.932 2.977 -1.182 0.954 -1.385
H -1.911 3.040 4.258 3.231 5.212 5.992
H -1.860 -0.217 2.985 4.023 2.194 -1.310
H 0.128 -1.275 2.273 0.076 2.037 -1.514
H 0.976 0.328 2.114 -0.060 -0.443 -0.631
H -1.227 -0.627 0.274 1.578 0.724 -0.541
H -0.349 0.954 0.207 0.309 0.029 -0.840
H 1.066 -2.001 0.023 0.412 2.841 -0.850
H 1.765 -0.213 -0.122 2.897 0.888 0.502
H 2.006 -1.557 -3.611 -0.448 -0.007 2.426
H 2.157 -2.570 -2.146 0.117 -1.316 0.631
H 2.965 -0.991 -2.236 -0.732 -0.460 0.388
H -1.361 -0.918 -2.046 1.266 -2.255 -0.274
H -0.397 -2.614 -2.008 -0.776 -1.497 0.867
H -0.478 -1.650 -3.503 0.506 0.261 2.343
H 1.773 1.122 -2.142 -0.886 -0.555 -0.195
H 0.673 0.591 -3.578 0.341 -0.248 2.568
H -0.042 1.065 -1.909 0.591 0.447 -0.716